Bonds broken and formed, calculated (isolated molecules, 298.15 K, bond dissociation enthalpies in kcal/mol, machine-learned potential, ±0.5 kcal/mol)

C=C(C)C(CC=O)CCCl + ClCl (chlorine) -> C=C(C)C(Cl)CCCl + O=CCCl; broken C-C in C=C(C)C(CC=O)CCCl 69.2, Cl-Cl in ClCl (chlorine) 57.8; formed C-Cl in C=C(C)C(Cl)CCCl 73.0, C-Cl in O=CCCl 74.6; ΔH 127.0 - 147.6 = -20.6 kcal/mol